Computed bond dissociation enthalpies of CC(=O)Oc1cc(C#N)cc([N+](=O)[O-])c1 (gas phase, 298.15 K, from a machine-learned potential, ±0.6 kcal/mol):

bond: radicals formed | bond dissociation enthalpy (kcal/mol)
C-C: CC(=O)Oc1c[c]cc([N+](=O)[O-])c1 + [C]#N | 131.3
C-H: CC(=O)Oc1[c]c([N+](=O)[O-])cc(C#N)c1 + [H] | 122.2
C-H: CC(=O)Oc1cc(C#N)[c]c([N+](=O)[O-])c1 + [H] | 118.1
C-H: CC(=O)Oc1[c]c(C#N)cc([N+](=O)[O-])c1 + [H] | 117.1
C-O: CC([O])=O + N#Cc1c[c]cc([N+](=O)[O-])c1 | 99.9
C-H: [CH2]C(=O)Oc1cc(C#N)cc([N+](=O)[O-])c1 + [H] | 98.3
C-C: [CH3] + N#Cc1cc(O[C]=O)cc([N+](=O)[O-])c1 | 95.1
C-O: C[C]=O + N#Cc1cc([O])cc([N+](=O)[O-])c1 | 79.8
C-N: CC(=O)Oc1c[c]cc(C#N)c1 + O=[N+][O-] | 70.8